Reaction thermochemistry (calculated, isolated molecules, 298.15 K, machine-learned potential, ±0.7 kcal/mol)

reaction: heat of reaction (kcal/mol) | ΔG (kcal/mol) | log10 K
- CN(C)C1OC1c1ccc(F)cc1 + ClCl (chlorine) -> CN(C)C1OC1c1ccc(F)c(Cl)c1 + Cl (hydrogen chloride): -26.7 | -26.1 | 19.1
- CN(C)C1OC1c1ccc(F)cc1 + ClCl (chlorine) -> CN(CCl)C1OC1c1ccc(F)cc1 + Cl (hydrogen chloride): -32.8 | -31.8 | 23.3
- CN(C)C1OC1c1ccc(F)cc1 + ClCl (chlorine) -> CN(C)C1(Cl)OC1c1ccc(F)cc1 + Cl (hydrogen chloride): -33.7 | -32.8 | 24.1
- CN(C)C1OC1c1ccc(F)cc1 + O[N+](=O)[O-] (nitric acid) -> CN(C)C1OC1c1ccc(F)c([N+](=O)[O-])c1 + O (water): -23.2 | -21.8 | 16.0
- C=CNC(C=C)c1ccc(F)cc1 + Cl (hydrogen chloride) -> C=CNC(CCCl)c1ccc(F)cc1: -16.0 | -4.9 | 3.6
- C=CNC(C=C)c1ccc(F)cc1 + ClCl (chlorine) -> C=CNC(C=C)c1ccc(F)cc1Cl + Cl (hydrogen chloride): -28.9 | -28.0 | 20.6
- C=CNC(C=C)c1ccc(F)cc1 + Br (hydrogen bromide) -> C=CC(NCCBr)c1ccc(F)cc1: -12.8 | -1.9 | 1.4
- C=CNC(C=C)c1ccc(F)cc1 + O (water) -> C=CNC(CCO)c1ccc(F)cc1: -10.5 | 1.0 | -0.7
- O=C(O)CC[N+](=O)[O-] + C (methane) -> CC(=O)O (acetic acid) + CC[N+](=O)[O-]: 1.6 | -1.2 | 0.9
- O=C(O)CC[N+](=O)[O-] + CO (methanol) -> COC(=O)CC[N+](=O)[O-] + O (water): -5.3 | -4.0 | 2.9
- O=C(O)CC[N+](=O)[O-] + C (methane) -> CCC[N+](=O)[O-] + O=CO (formic acid): 8.5 | 6.5 | -4.7
- O=C(O)CC[N+](=O)[O-] + CN (methylamine) -> CNC(=O)CC[N+](=O)[O-] + O (water): -7.6 | -7.0 | 5.1
- COCNCCO + ClCl (chlorine) -> COCNCC(O)Cl + Cl (hydrogen chloride): -37.0 | -35.6 | 26.1
- COCNCCO -> COCNCC=O + [H][H] (hydrogen): 19.1 | 10.1 | -7.4
- COCNCCO + ClCl (chlorine) -> COCNC(Cl)CO + Cl (hydrogen chloride): -33.5 | -32.9 | 24.1
- COCNCCO + C (methane) -> CCNCOC + CO (methanol): 8.2 | 5.7 | -4.2